Calculated conformers (isolated molecules, atoms numbered as in the SMILES, hydrogens last, machine-learned potential, ±0.1 kcal/mol):

**CN(C)[C@@H]1C[C@H]2CCC[C@@H](C(=O)O)[C@H]2O1**

conformer: shape, relative energy (kcal/mol)
1: C1-N2-C4-C5 -169°; C9-C10-C11-O12 0°; C10-C11-O13-H33 -180°; C5 on C6 equatorial; C11 on C10 equatorial; O15 on C14 axial, 0.00
2: C1-N2-C4-C5 -65°; C9-C10-C11-O12 2°; C10-C11-O13-H33 -179°; C5 on C6 equatorial; C11 on C10 equatorial; O15 on C14 axial, 1.03
3: C1-N2-C4-C5 -66°; C9-C10-C11-O12 -173°; C10-C11-O13-H33 179°; C5 on C6 equatorial; C11 on C10 equatorial; O15 on C14 axial, 1.98
4: C1-N2-C4-C5 62°; C9-C10-C11-O12 -3°; C10-C11-O13-H33 -179°; C5 on C6 equatorial; C11 on C10 equatorial; O15 on C14 axial, 3.03
5: C1-N2-C4-C5 -72°; C9-C10-C11-O12 -7°; C10-C11-O13-H33 -14°; C5 on C6 axial; C11 on C10 axial; O15 on C14 equatorial; hydrogen bond O13-H···O15 1.77 Å, 4.66

**CN(C)[C@@H]1C[C@@H]2CCCC[C@]21S(N)(=O)=O**

1: C1-N2-C4-C5 -166°; C10-C11-S12-N13 75°; C11-S12-N13-H34 -151°; C5 on C6 equatorial; S12 on C11 axial; C4 on C11 equatorial; hydrogen bond N13-H···N2 2.25 Å, 0.00
2: C1-N2-C4-C5 -177°; C10-C11-S12-N13 176°; C11-S12-N13-H34 -74°; C5 on C6 equatorial; S12 on C11 axial; C4 on C11 equatorial; hydrogen bond N13-H···N2 2.19 Å, 0.11
3: C1-N2-C4-C5 -41°; C10-C11-S12-N13 80°; C11-S12-N13-H34 57°; C5 on C6 equatorial; S12 on C11 axial; C4 on C11 equatorial; hydrogen bond N13-H···N2 2.06 Å, 0.50
4: C1-N2-C4-C5 -167°; C10-C11-S12-N13 76°; C11-S12-N13-H34 84°; hydrogen bond N13-H···N2 2.26 Å, 1.97